## Conformers, computed (isolated molecules, atoms numbered as in the SMILES, hydrogens last, machine-learned potential, ±0.004 eV)

### CC(=O)N[C@@H](C=O)/C=C/C1CC1

conformer: shape, ΔE (eV)
- 1: C1-C2-N4-C5 -175°; C2-N4-C5-C6 156°; N4-C5-C6-O7 5°; N4-C5-C8-C9 119°; C8-C9-C10-C11 89°, 0.000
- 2: C1-C2-N4-C5 -167°; C2-N4-C5-C6 74°; N4-C5-C6-O7 15°; N4-C5-C8-C9 -105°; C8-C9-C10-C11 89°, 0.087
- 3: C1-C2-N4-C5 -178°; C2-N4-C5-C6 86°; N4-C5-C6-O7 153°; N4-C5-C8-C9 25°; C8-C9-C10-C11 -14°, 0.118
- 4: C1-C2-N4-C5 -173°; C2-N4-C5-C6 -54°; N4-C5-C6-O7 157°; N4-C5-C8-C9 121°; C8-C9-C10-C11 -16°, 0.121

### CC(=O)N[C@@H](C=O)/C=C/CC(=O)O

- 1: C1-C2-N4-C5 -177°; C2-N4-C5-C6 157°; N4-C5-C6-O7 2°; N4-C5-C8-C9 125°; C8-C9-C10-C11 -122°, 0.000
- 2: C1-C2-N4-C5 179°; C2-N4-C5-C6 178°; N4-C5-C6-O7 2°; N4-C5-C8-C9 119°; C8-C9-C10-C11 107°; hydrogen bond O13-H···O3 1.95 Å, 0.008
- 3: C1-C2-N4-C5 -179°; C2-N4-C5-C6 84°; N4-C5-C6-O7 155°; N4-C5-C8-C9 17°; C8-C9-C10-C11 -134°, 0.110
- 4: C1-C2-N4-C5 178°; C2-N4-C5-C6 106°; N4-C5-C6-O7 146°; N4-C5-C8-C9 17°; C8-C9-C10-C11 -118°, 0.132
- 5: C1-C2-N4-C5 171°; C2-N4-C5-C6 81°; N4-C5-C6-O7 142°; N4-C5-C8-C9 87°; C8-C9-C10-C11 119°, 0.138

### CC(=O)N[C@@H](C=O)/C=C\CC(=O)O

- 1: C1-C2-N4-C5 -177°; C2-N4-C5-C6 160°; N4-C5-C6-O7 5°; N4-C5-C8-C9 112°; C8-C9-C10-C11 -126°; hydrogen bond O13-H···O3 1.76 Å, 0.000
- 2: C1-C2-N4-C5 -175°; C2-N4-C5-C6 157°; N4-C5-C6-O7 5°; N4-C5-C8-C9 117°; C8-C9-C10-C11 74°, 0.023
- 3: C1-C2-N4-C5 179°; C2-N4-C5-C6 168°; N4-C5-C6-O7 6°; N4-C5-C8-C9 105°; C8-C9-C10-C11 31°; hydrogen bond O13-H···O3 1.74 Å, 0.124
- 4: C1-C2-N4-C5 175°; C2-N4-C5-C6 83°; N4-C5-C6-O7 148°; N4-C5-C8-C9 55°; C8-C9-C10-C11 -100°; hydrogen bond N4-H···O12 2.10 Å, 0.131
- 5: C1-C2-N4-C5 178°; C2-N4-C5-C6 105°; N4-C5-C6-O7 12°; N4-C5-C8-C9 99°; C8-C9-C10-C11 -34°; hydrogen bond O13-H···O3 1.96 Å, 0.232

### CC(=O)N[C@@H](C=O)/C=C\Cc1ccccc1

- 1: C1-C2-N4-C5 -177°; C2-N4-C5-C6 156°; N4-C5-C6-O7 5°; N4-C5-C8-C9 122°; C8-C9-C10-C11 -132°, 0.000
- 2: C1-C2-N4-C5 -174°; C2-N4-C5-C6 154°; N4-C5-C6-O7 6°; N4-C5-C8-C9 122°; C8-C9-C10-C11 64°, 0.027
- 3: C1-C2-N4-C5 -180°; C2-N4-C5-C6 170°; N4-C5-C6-O7 4°; N4-C5-C8-C9 -48°; C8-C9-C10-C11 96°, 0.058
- 4: C1-C2-N4-C5 -180°; C2-N4-C5-C6 158°; N4-C5-C6-O7 5°; N4-C5-C8-C9 112°; C8-C9-C10-C11 114°, 0.061